**Heats of reaction, computed (isolated molecules, 298.15 K, machine-learned potential, ±0.7 kcal/mol)**

| reaction | reaction enthalpy (kcal/mol) |
| --- | --- |
| CC(=O)Nc1coc(C=O)n1 + CN (methylamine) = CN=Cc1nc(NC(C)=O)co1 + O (water) | -7.4 |